Geometry and vibrations (calculated, gas phase, Å, at the energy minimum)

C=CCCCCC(=O)O, C7H12O2

Harmonic vibrations (cm^-1): 37, 53, 59, 95, 143, 174, 258, 316, 356, 432, 523, 525, 621, 648, 664, 745, 814, 876, 904, 933, 946, 1007, 1022, 1058, 1086, 1094, 1128, 1186, 1211, 1244, 1289, 1306, 1321, 1327, 1342, 1367, 1414, 1429, 1460, 1468, 1487, 1488, 1508, 1695, 1816, 3018, 3028, 3042, 3051, 3059, 3076, 3092, 3101, 3138, 3146, 3234, 3772
Zero-point energy: 113.8 kcal/mol
Entropy at 298.15 K (vibrations below 60 cm^-1 counted as 60): 424.9 J/(mol K)
Rotational constants (GHz): 4.228, 0.574, 0.555

21
C=CCCCCC(=O)O
C 1.8811 0.7326 -3.2465
C 1.6209 1.0146 -1.9708
C 0.2563 0.9983 -1.3593
C 0.1323 -0.0378 -0.2447
C -1.2569 -0.0493 0.3771
C -1.3966 -1.0723 1.4918
C -0.6384 -0.6932 2.7340
O -0.1696 0.3882 2.9764
O -0.5554 -1.7264 3.5990
H 2.8893 0.7477 -3.6339
H 1.0858 0.4837 -3.9373
H 2.4435 1.2587 -1.3060
H -0.4878 0.7988 -2.1341
H 0.0300 1.9844 -0.9436
H 0.8754 0.1713 0.5278
H 0.3606 -1.0275 -0.6496
H -1.9958 -0.2708 -0.3956
H -1.4890 0.9412 0.7710
H -1.0591 -2.0605 1.1766
H -2.4396 -1.1898 1.7938
H -0.0868 -1.3920 4.3740

C=C[C@H](OC(=O)C[C@H]1CO1)C1CCC1, C11H16O3

Harmonic vibrations (cm^-1): 17, 41, 54, 66, 72, 82, 102, 134, 181, 208, 272, 315, 326, 377, 383, 428, 447, 565, 590, 658, 691, 728, 782, 812, 842, 876, 894, 904, 922, 941, 956, 960, 966, 982, 997, 1014, 1019, 1042, 1088, 1129, 1135, 1158, 1160, 1180, 1184, 1208, 1212, 1246, 1255, 1260, 1262, 1276, 1283, 1292, 1315, 1334, 1354, 1384, 1392, 1455, 1468, 1475, 1483, 1491, 1519, 1539, 1695, 1790, 3058, 3063, 3068, 3068, 3073, 3087, 3108, 3112, 3119, 3127, 3139, 3147, 3159, 3161, 3210, 3243
Zero-point energy: 159.6 kcal/mol
Entropy at 298.15 K (vibrations below 60 cm^-1 counted as 60): 515.1 J/(mol K)
Rotational constants (GHz): 1.060, 0.358, 0.294

30
C=C[C@H](OC(=O)C[C@H]1CO1)C1CCC1
C 1.1539 3.2573 0.4384
C 0.3808 2.4343 -0.2663
C -0.3134 1.2518 0.3306
O 0.2148 0.0430 -0.2734
C 1.3215 -0.4663 0.2918
O 1.8524 -0.0218 1.2772
C 1.8047 -1.6661 -0.4799
C 2.9164 -2.3776 0.2304
C 2.6454 -3.5365 1.0726
O 3.1872 -3.6971 -0.2441
C -1.8006 1.2648 0.0622
C -2.6534 0.0372 0.4507
C -3.4927 0.2827 -0.8231
C -2.3192 1.1147 -1.3870
H 1.3377 3.0818 1.4896
H 1.6244 4.1167 -0.0165
H 0.2142 2.6009 -1.3250
H -0.1163 1.2063 1.4014
H 0.9701 -2.3449 -0.6534
H 2.1365 -1.3210 -1.4611
H 3.7989 -1.7883 0.4453
H 1.6225 -3.8742 1.1866
H 3.3227 -3.7838 1.8786
H -2.2111 2.1688 0.5154
H -3.1598 0.0572 1.4129
H -2.0692 -0.8777 0.3649
H -4.3573 0.9097 -0.6118
H -3.8131 -0.5864 -1.3918
H -2.5530 2.0212 -1.9404
H -1.6448 0.4933 -1.9743

C=C[C@H](OC(=O)C[C@@H]1CO1)C1CCC1, C11H16O3

Harmonic vibrations (cm^-1): 14, 35, 53, 68, 76, 81, 118, 163, 172, 225, 270, 316, 340, 365, 410, 435, 456, 558, 612, 658, 712, 748, 780, 803, 808, 870, 905, 927, 932, 941, 951, 964, 966, 975, 990, 1009, 1020, 1039, 1103, 1115, 1126, 1155, 1163, 1178, 1192, 1210, 1213, 1256, 1258, 1265, 1273, 1277, 1282, 1296, 1314, 1330, 1352, 1370, 1388, 1454, 1467, 1469, 1482, 1490, 1518, 1535, 1696, 1787, 3056, 3063, 3068, 3068, 3077, 3100, 3113, 3118, 3128, 3136, 3141, 3145, 3159, 3163, 3209, 3240
Zero-point energy: 159.8 kcal/mol
Entropy at 298.15 K (vibrations below 60 cm^-1 counted as 60): 509.1 J/(mol K)
Rotational constants (GHz): 0.961, 0.477, 0.367

30
C=C[C@H](OC(=O)C[C@@H]1CO1)C1CCC1
C -1.7946 -2.0476 2.9905
C -1.2625 -0.9806 2.3988
C -0.9977 -0.9057 0.9312
O 0.4090 -0.5813 0.7791
C 1.0850 -1.2474 -0.1652
O 0.6292 -2.1210 -0.8590
C 2.5043 -0.7454 -0.2817
C 2.7360 -0.2433 -1.6792
C 3.5657 0.9299 -1.9333
O 2.1375 1.0211 -1.9760
C -1.8201 0.1747 0.2574
C -1.5257 0.5821 -1.2036
C -1.8816 2.0329 -0.8117
C -1.6145 1.6522 0.6619
H -2.0360 -2.9379 2.4248
H -2.0031 -2.0588 4.0503
H -1.0195 -0.0946 2.9745
H -1.1757 -1.8700 0.4580
H 3.1727 -1.5833 -0.0801
H 2.6869 0.0463 0.4403
H 2.6157 -0.9788 -2.4653
H 4.0576 1.0415 -2.8903
H 4.0272 1.4389 -1.0963
H -2.8723 -0.0975 0.3640
H -0.4645 0.5015 -1.4341
H -2.1009 0.0975 -1.9888
H -1.2828 2.8304 -1.2435
H -2.9369 2.2432 -0.9789
H -2.2649 2.0669 1.4291
H -0.5735 1.8340 0.9269

COC(CC=O)(OC)S(C)(=O)=O, C6H12O5S

Harmonic vibrations (cm^-1): 52, 78, 93, 107, 133, 154, 179, 196, 206, 216, 250, 275, 290, 315, 322, 341, 390, 425, 474, 500, 551, 629, 685, 777, 835, 893, 969, 982, 1003, 1054, 1081, 1111, 1136, 1181, 1185, 1189, 1202, 1222, 1230, 1279, 1322, 1350, 1376, 1414, 1456, 1462, 1473, 1475, 1483, 1502, 1508, 1517, 1521, 1770, 3015, 3037, 3051, 3058, 3059, 3112, 3132, 3146, 3162, 3164, 3164, 3179
Zero-point energy: 118.8 kcal/mol
Entropy at 298.15 K (vibrations below 60 cm^-1 counted as 60): 488.3 J/(mol K)
Rotational constants (GHz): 0.991, 0.819, 0.661

24
COC(CC=O)(OC)S(C)(=O)=O
C -2.2096 -1.1843 -0.3871
O -1.0245 -0.5627 -0.8759
C -0.2414 0.0495 0.0976
C 0.2615 -0.9209 1.1619
C 1.3742 -0.3926 2.0408
O 2.3823 -1.0269 2.2374
O -0.8760 1.0722 0.7777
C -1.4032 2.1497 -0.0093
S 1.1846 0.7296 -0.8729
C 2.0816 -0.7059 -1.3735
O 0.6850 1.3811 -2.0459
O 1.9740 1.4614 0.0770
H -2.7780 -0.4989 0.2405
H -1.9793 -2.0902 0.1742
H -2.7908 -1.4442 -1.2652
H 0.5845 -1.8544 0.7064
H -0.5902 -1.1230 1.8161
H 1.1985 0.5800 2.5186
H -0.6167 2.8573 -0.2599
H -2.1489 2.6278 0.6172
H -1.8577 1.7743 -0.9231
H 2.8629 -0.3292 -2.0304
H 2.5173 -1.1882 -0.5025
H 1.4101 -1.3618 -1.9199

NS(=O)(=O)CC[C@]1(Oc2nc[nH]c2S(N)(=O)=O)CCCCS1, C10H18N4O5S3

Harmonic vibrations (cm^-1): 30, 37, 48, 65, 76, 91, 99, 125, 135, 141, 159, 181, 206, 212, 256, 271, 295, 316, 320, 338, 345, 357, 377, 389, 421, 430, 465, 479, 491, 496, 511, 522, 542, 556, 567, 584, 620, 630, 669, 684, 689, 706, 710, 759, 771, 791, 829, 842, 850, 871, 910, 929, 933, 959, 961, 970, 995, 1036, 1077, 1087, 1093, 1106, 1113, 1125, 1151, 1154, 1174, 1190, 1197, 1216, 1227, 1245, 1268, 1279, 1292, 1324, 1333, 1350, 1358, 1373, 1373, 1395, 1396, 1407, 1413, 1456, 1470, 1472, 1484, 1489, 1504, 1508, 1512, 1585, 1607, 1611, 3037, 3051, 3054, 3055, 3063, 3069, 3087, 3100, 3104, 3107, 3120, 3126, 3269, 3422, 3486, 3623, 3630, 3643
Zero-point energy: 196.6 kcal/mol
Entropy at 298.15 K (vibrations below 60 cm^-1 counted as 60): 633.9 J/(mol K)
Rotational constants (GHz): 0.264, 0.233, 0.156

40
NS(=O)(=O)CC[C@]1(Oc2nc[nH]c2S(N)(=O)=O)CCCCS1
N -0.5257 2.8050 -1.7698
S -1.9191 2.7623 -0.9316
O -2.6670 1.6340 -1.4020
O -2.4706 4.0753 -1.0039
C -1.5443 2.4673 0.7881
C -1.2230 1.0363 1.2037
C 0.1272 0.4482 0.7964
O 0.0167 0.2589 -0.6447
C 0.5694 -0.8129 -1.2462
N 1.9037 -0.9780 -1.4602
C 1.9931 -2.0971 -2.1573
N 0.7820 -2.6425 -2.4049
C -0.1534 -1.8285 -1.8150
S -1.8586 -2.1872 -1.8014
N -2.6312 -1.0296 -2.6045
O -1.9625 -3.3930 -2.5608
O -2.2891 -2.0981 -0.4468
C 0.3535 -0.8826 1.5163
C 0.9476 -0.6945 2.9083
C 2.4333 -0.3177 2.8350
C 2.7667 0.4872 1.5780
S 1.4468 1.6510 1.1690
H -0.0188 3.6635 -1.6092
H 0.0339 1.9709 -1.6267
H -2.4628 2.7829 1.2840
H -0.7629 3.1759 1.0634
H -1.9934 0.3627 0.8255
H -1.2651 1.0125 2.2934
H 2.9091 -2.5421 -2.5037
H 0.5624 -3.4922 -2.8975
H -2.6477 -0.1175 -2.1500
H -2.4427 -1.0120 -3.5949
H 1.0327 -1.5029 0.9302
H -0.6032 -1.4059 1.5461
H 0.3957 0.0813 3.4404
H 0.8255 -1.6132 3.4808
H 3.0442 -1.2230 2.8284
H 2.7103 0.2522 3.7215
H 3.6610 1.0923 1.7141
H 2.9264 -0.1490 0.7087

COC(=O)[C@H]1[C@H](CO)CC[C@H]2CCS[C@H]21, C11H18O3S

Harmonic vibrations (cm^-1): 31, 72, 96, 121, 139, 146, 161, 184, 212, 234, 247, 278, 287, 334, 356, 376, 390, 471, 537, 569, 600, 620, 675, 696, 709, 729, 782, 836, 852, 866, 880, 925, 939, 956, 973, 988, 1036, 1056, 1071, 1078, 1088, 1103, 1116, 1131, 1161, 1185, 1190, 1210, 1220, 1223, 1245, 1278, 1282, 1292, 1299, 1328, 1332, 1345, 1353, 1361, 1366, 1381, 1395, 1409, 1416, 1439, 1480, 1488, 1491, 1497, 1502, 1506, 1509, 1512, 1757, 3019, 3024, 3029, 3030, 3036, 3038, 3043, 3048, 3068, 3068, 3074, 3084, 3086, 3093, 3124, 3152, 3185, 3762
Zero-point energy: 179.2 kcal/mol
Entropy at 298.15 K (vibrations below 60 cm^-1 counted as 60): 501.0 J/(mol K)
Rotational constants (GHz): 0.745, 0.485, 0.332

33
COC(=O)[C@H]1[C@H](CO)CC[C@H]2CCS[C@H]21
C -3.9615 -0.4527 -0.4890
O -2.5542 -0.1780 -0.4999
C -1.9975 -0.0225 0.6999
O -2.6268 -0.0970 1.7333
C -0.5088 0.2271 0.6494
C 0.2949 -1.0571 0.9250
C -0.2334 -1.8289 2.1324
O -0.3724 -1.0247 3.2891
C 1.7545 -0.6561 1.1185
C 2.3037 0.0554 -0.1095
C 1.4851 1.2855 -0.5007
C 1.8647 1.7863 -1.8891
C 1.3304 0.7609 -2.8886
S -0.2394 0.1352 -2.1981
C -0.0152 0.9837 -0.5860
H -4.5005 0.3768 -0.0396
H -4.2375 -0.5753 -1.5295
H -4.1621 -1.3586 0.0763
H -0.3235 0.8863 1.5030
H 0.2177 -1.7103 0.0495
H 0.4794 -2.6159 2.3801
H -1.1837 -2.3108 1.8886
H -1.2073 -0.5538 3.1876
H 1.8247 -0.0145 2.0010
H 2.3491 -1.5480 1.3256
H 3.3378 0.3635 0.0574
H 2.3131 -0.6515 -0.9422
H 1.6377 2.0680 0.2490
H 1.3917 2.7526 -2.0715
H 2.9432 1.9130 -1.9944
H 1.1349 1.2030 -3.8622
H 2.0217 -0.0694 -3.0204
H -0.5606 1.9279 -0.6449